Computed bond dissociation enthalpies (gas phase, 298.15 K, ±0.02 eV)

C#CC1CN(CC)CCO1:

bond: radicals formed, bond dissociation enthalpy (eV)
C-N: C#CC1C[N]CCO1 + ethyl radical ([CH2]C), 3.496
C-C: C#CC1CN([CH2])CCO1 + methyl radical ([CH3]), 3.567
C-H: C#C[C]1CN(CC)CCO1 + hydrogen atom ([H]), 3.750
C-H: C#CC1CN([CH]C)CCO1 + hydrogen atom ([H]), 4.019
C-H: C#CC1CN(CC)[CH]CO1 + hydrogen atom ([H]), 4.044
C-H: C#CC1[CH]N(CC)CCO1 + hydrogen atom ([H]), 4.070
C-H: C#CC1CN(CC)C[CH]O1 + hydrogen atom ([H]), 4.220
C-H: C#CC1CN(C[CH2])CCO1 + hydrogen atom ([H]), 4.386
C-C: [C]#C + CCN1C[CH]OCC1, 5.228
C-H: [C]#CC1CN(CC)CCO1 + hydrogen atom ([H]), 5.781

C#CC1CN(CN)CCO1:

C-N: C#CC1C[N]CCO1 + [CH2]N, 3.313
C-N: C#CC1CN([CH2])CCO1 + amino radical ([NH2]), 3.497
C-H: C#C[C]1CN(CN)CCO1 + hydrogen atom ([H]), 3.748
C-H: C#CC1CN([CH]N)CCO1 + hydrogen atom ([H]), 3.989
C-H: C#CC1[CH]N(CN)CCO1 + hydrogen atom ([H]), 4.038
C-H: C#CC1CN(CN)[CH]CO1 + hydrogen atom ([H]), 4.051
C-H: C#CC1CN(CN)C[CH]O1 + hydrogen atom ([H]), 4.266
N-H: C#CC1CN(C[NH])CCO1 + hydrogen atom ([H]), 4.343
C-C: [C]#C + NCN1C[CH]OCC1, 5.205
C-H: [C]#CC1CN(CN)CCO1 + hydrogen atom ([H]), 5.769

C#CC1CN(CO)CCO1:

C-N: C#CC1C[N]CCO1 + [CH2]O, 3.572
C-H: C#C[C]1CN(CO)CCO1 + hydrogen atom ([H]), 3.757
C-O: C#CC1CN([CH2])CCO1 + hydroxyl radical ([OH]), 3.941
C-H: C#CC1CN(CO)[CH]CO1 + hydrogen atom ([H]), 4.042
C-H: C#CC1[CH]N(CO)CCO1 + hydrogen atom ([H]), 4.055
C-H: C#CC1CN([CH]O)CCO1 + hydrogen atom ([H]), 4.082
C-H: C#CC1CN(CO)C[CH]O1 + hydrogen atom ([H]), 4.227
O-H: C#CC1CN(C[O])CCO1 + hydrogen atom ([H]), 4.560
C-C: [C]#C + OCN1C[CH]OCC1, 5.225
C-H: [C]#CC1CN(CO)CCO1 + hydrogen atom ([H]), 5.788